Reaction enthalpies from bond strengths (calculated, gas phase, 298.15 K, bond dissociation enthalpies in kJ/mol, machine-learned potential, ±2 kJ/mol)

CC(=O)NCC(=O)Nc1ccccc1 + F -> CF + O=CNCC(=O)Nc1ccccc1
Broken: C-C in CC(=O)NCC(=O)Nc1ccccc1 381.8, F-H in F 570.3
Formed: C-F in CF 461.5, C-H in O=CNCC(=O)Nc1ccccc1 403.5
ΔH = 952.1 - 865.0 = 87.1 kJ/mol

CC(C)c1ccnc([N+](=O)[O-])n1 + N -> N[N+](=O)[O-] + CC(C)c1ccncn1
Broken: N-C in CC(C)c1ccnc([N+](=O)[O-])n1 267.8, N-H in N 448.6
Formed: N-N in N[N+](=O)[O-] 215.4, C-H in CC(C)c1ccncn1 453.5
ΔH = 716.4 - 668.9 = 47.5 kJ/mol